## Reaction energies, calculated (gas phase, 298.15 K, ±2 kJ/mol)

{"reaction": "COCC(N)O → COC=CN + O", "type": "loss of water", "delta_h_kj_per_mol": 51.2, "delta_g_kj_per_mol": 2.1}
{"reaction": "COCC(N)O + ClCl → COC(Cl)C(N)O + Cl", "type": "chlorination of a saturated carbon", "delta_h_kj_per_mol": -139.4, "delta_g_kj_per_mol": -135.7}
{"reaction": "COCC(N)O + ClCl → NC(O)COCCl + Cl", "type": "chlorination of a saturated carbon", "delta_h_kj_per_mol": -132.5, "delta_g_kj_per_mol": -130.0}
{"reaction": "COCC(N)O → COCC(N)=O + [H][H]", "type": "loss of hydrogen from the alcohol", "delta_h_kj_per_mol": 9.3, "delta_g_kj_per_mol": -29.5}
{"reaction": "COCC(N)O + C → CCOC + NCO", "type": "exchange of groups with methane", "delta_h_kj_per_mol": 34.2, "delta_g_kj_per_mol": 24.5}
{"reaction": "COCC(N)O + C → CC(N)O + COC", "type": "exchange of groups with methane", "delta_h_kj_per_mol": 28.2, "delta_g_kj_per_mol": 21.2}
{"reaction": "COCCC(C)N + C → CCCOC + CCN", "type": "exchange of groups with methane", "delta_h_kj_per_mol": 25.5, "delta_g_kj_per_mol": 15.7}
{"reaction": "COCCC(C)N + ClCl → CC(N)CCOCCl + Cl", "type": "chlorination of a saturated carbon", "delta_h_kj_per_mol": -133.9, "delta_g_kj_per_mol": -130.3}
{"reaction": "COCCC(C)N + ClCl → COCC(Cl)C(C)N + Cl", "type": "chlorination of a saturated carbon", "delta_h_kj_per_mol": -128.4, "delta_g_kj_per_mol": -125.4}
{"reaction": "COCCC(C)N + C → CC(C)N + CCOC", "type": "exchange of groups with methane", "delta_h_kj_per_mol": 10.6, "delta_g_kj_per_mol": 1.9}